## Reaction thermochemistry (calculated, isolated molecules, 298.15 K, ±2 to 4 kJ/mol)

{"reaction": "N#Cc1ncc(Cc2ccccc2)cn1 + nitric acid (O[N+](=O)[O-]) → N#Cc1ncc(Cc2ccccc2)c([N+](=O)[O-])n1 + water (O)", "type": "nitration of the aromatic ring with nitric acid", "reaction_enthalpy_kj_per_mol": -101, "delta_g_kj_per_mol": -93}
{"reaction": "N#Cc1ncc(Cc2ccccc2)cn1 + water (O) → NC(=O)c1ncc(Cc2ccccc2)cn1", "type": "addition of water to the C≡N bond", "reaction_enthalpy_kj_per_mol": -91, "delta_g_kj_per_mol": -44}
{"reaction": "N#Cc1ncc(Cc2ccccc2)cn1 + chlorine (ClCl) → N#Cc1ncc(Cc2ccccc2)c(Cl)n1 + hydrogen chloride (Cl)", "type": "chlorination of the aromatic ring", "reaction_enthalpy_kj_per_mol": -129, "delta_g_kj_per_mol": -126}
{"reaction": "N#Cc1ncc(Cc2ccccc2)cn1 + methane (C) → toluene (Cc1ccccc1) + Cc1cnc(C#N)nc1", "type": "exchange of groups with methane", "reaction_enthalpy_kj_per_mol": 9, "delta_g_kj_per_mol": -7}
{"reaction": "N#Cc1ncc(Cc2ccccc2)cn1 + chlorine (ClCl) → N#Cc1ncc(Cc2cccc(Cl)c2)cn1 + hydrogen chloride (Cl)", "type": "chlorination of the aromatic ring", "reaction_enthalpy_kj_per_mol": -121, "delta_g_kj_per_mol": -118}
{"reaction": "N#Cc1ncc(Cc2ccccc2)cn1 + methane (C) → hydrogen cyanide (C#N) + Cc1ncc(Cc2ccccc2)cn1", "type": "exchange of groups with methane", "reaction_enthalpy_kj_per_mol": 6, "delta_g_kj_per_mol": 1}
{"reaction": "N#Cc1ncc(Cc2ccccc2)cn1 + chlorine (ClCl) → N#Cc1ncc(C(Cl)c2ccccc2)cn1 + hydrogen chloride (Cl)", "type": "chlorination of a saturated carbon", "reaction_enthalpy_kj_per_mol": -110, "delta_g_kj_per_mol": -107}
{"reaction": "N#Cc1ncc(Cc2ccccc2)cn1 + nitric acid (O[N+](=O)[O-]) → N#Cc1ncc(Cc2cccc([N+](=O)[O-])c2)cn1 + water (O)", "type": "nitration of the aromatic ring with nitric acid", "reaction_enthalpy_kj_per_mol": -123, "delta_g_kj_per_mol": -116}
{"reaction": "C#CC(C)CC1CC1 + methane (C) → isopropylacetylene (C#CC(C)C) + methylcyclopropane (CC1CC1)", "type": "exchange of groups with methane", "reaction_enthalpy_kj_per_mol": 14, "delta_g_kj_per_mol": 6}
{"reaction": "C#CC(C)CC1CC1 + chlorine (ClCl) → C#CC(C)C(Cl)C1CC1 + hydrogen chloride (Cl)", "type": "chlorination of a saturated carbon", "reaction_enthalpy_kj_per_mol": -128, "delta_g_kj_per_mol": -124}
{"reaction": "C#CC(C)CC1CC1 + hydrogen ([H][H]) → C#CC(C)CC(C)C", "type": "opening of the three-membered ring with hydrogen", "reaction_enthalpy_kj_per_mol": -157, "delta_g_kj_per_mol": -123}
{"reaction": "C#CC(C)CC1CC1 + chlorine (ClCl) → C#CC(CCl)CC1CC1 + hydrogen chloride (Cl)", "type": "chlorination of a saturated carbon", "reaction_enthalpy_kj_per_mol": -119, "delta_g_kj_per_mol": -115}
{"reaction": "C#CC(C)CC1CC1 + methane (C) → ethylacetylene (C#CCC) + ethylcyclopropane (CCC1CC1)", "type": "exchange of groups with methane", "reaction_enthalpy_kj_per_mol": 18, "delta_g_kj_per_mol": 10}
{"reaction": "C#CC(C)CC1CC1 + hydrogen ([H][H]) → C=CC(C)CC1CC1", "type": "hydrogenation of the C#C bond to C=C", "reaction_enthalpy_kj_per_mol": -167, "delta_g_kj_per_mol": -130}
{"reaction": "C#CC(C)CC1CC1 + hydrogen ([H][H]) → C#CC(C)CCCC", "type": "opening of the three-membered ring with hydrogen", "reaction_enthalpy_kj_per_mol": -150, "delta_g_kj_per_mol": -119}
{"reaction": "O=C(CO)C(O)Oc1ccccc1 + chlorine (ClCl) → O=C(C(O)Cl)C(O)Oc1ccccc1 + hydrogen chloride (Cl)", "type": "chlorination of a saturated carbon", "reaction_enthalpy_kj_per_mol": -123, "delta_g_kj_per_mol": -117}
{"reaction": "O=C(CO)C(O)Oc1ccccc1 + methane (C) → ethanol (CCO) + O=CC(O)Oc1ccccc1", "type": "exchange of groups with methane", "reaction_enthalpy_kj_per_mol": 44, "delta_g_kj_per_mol": 35}
{"reaction": "O=C(CO)C(O)Oc1ccccc1 + hydrogen ([H][H]) → OCC(O)C(O)Oc1ccccc1", "type": "hydrogenation of the C=O bond", "reaction_enthalpy_kj_per_mol": -74, "delta_g_kj_per_mol": -34}
{"reaction": "O=C(CO)C(O)Oc1ccccc1 + hydroxylamine (NO) → OCC(=NO)C(O)Oc1ccccc1 + water (O)", "type": "oxime formation", "reaction_enthalpy_kj_per_mol": -39, "delta_g_kj_per_mol": -31}
{"reaction": "O=C(CO)C(O)Oc1ccccc1 + chlorine (ClCl) → O=C(CO)C(O)Oc1cccc(Cl)c1 + hydrogen chloride (Cl)", "type": "chlorination of the aromatic ring", "reaction_enthalpy_kj_per_mol": -122, "delta_g_kj_per_mol": -119}
{"reaction": "O=C(CO)C(O)Oc1ccccc1 + nitric acid (O[N+](=O)[O-]) → O=C(CO)C(O)Oc1ccc([N+](=O)[O-])cc1 + water (O)", "type": "nitration of the aromatic ring with nitric acid", "reaction_enthalpy_kj_per_mol": -128, "delta_g_kj_per_mol": -121}
{"reaction": "O=C(CO)C(O)Oc1ccccc1 + methane (C) → CC(=O)C(O)Oc1ccccc1 + methanol (CO)", "type": "exchange of groups with methane", "reaction_enthalpy_kj_per_mol": 19, "delta_g_kj_per_mol": 10}
{"reaction": "O=C(CO)C(O)Oc1ccccc1 + methylamine (CN) → CN=C(CO)C(O)Oc1ccccc1 + water (O)", "type": "imine formation with methylamine", "reaction_enthalpy_kj_per_mol": -9, "delta_g_kj_per_mol": -3}
{"reaction": "CN(C)C=CC=Cc1ccc(C(F)(F)F)cc1 + hydrogen chloride (Cl) → CN(C)C=CC(Cl)Cc1ccc(C(F)(F)F)cc1", "type": "addition of hydrogen chloride to the C=C bond", "reaction_enthalpy_kj_per_mol": -34, "delta_g_kj_per_mol": 12}
{"reaction": "CN(C)C=CC=Cc1ccc(C(F)(F)F)cc1 + bromine (BrBr) → CN(C)C=CC(Br)C(Br)c1ccc(C(F)(F)F)cc1", "type": "addition of bromine to the C=C bond", "reaction_enthalpy_kj_per_mol": -88, "delta_g_kj_per_mol": -38}
{"reaction": "CN(C)C=CC=Cc1ccc(C(F)(F)F)cc1 + 1,3-butadiene (C=CC=C) → CN(C)C1CC=CCC1C=Cc1ccc(C(F)(F)F)cc1", "type": "Diels-Alder reaction with 1,3-butadiene", "reaction_enthalpy_kj_per_mol": -118, "delta_g_kj_per_mol": -54}
{"reaction": "CN(C)C=CC=Cc1ccc(C(F)(F)F)cc1 + chlorine (ClCl) → CN(C)C=CC=Cc1ccc(C(F)(F)F)c(Cl)c1 + hydrogen chloride (Cl)", "type": "chlorination of the aromatic ring", "reaction_enthalpy_kj_per_mol": -111, "delta_g_kj_per_mol": -108}
{"reaction": "CN(C)C=CC=Cc1ccc(C(F)(F)F)cc1 + water (O) → CN(C)C=CCC(O)c1ccc(C(F)(F)F)cc1", "type": "addition of water to the C=C bond", "reaction_enthalpy_kj_per_mol": -7, "delta_g_kj_per_mol": 41}
{"reaction": "CN(C)C=CC=Cc1ccc(C(F)(F)F)cc1 + water (O) → CN(C)C=CC(O)Cc1ccc(C(F)(F)F)cc1", "type": "addition of water to the C=C bond", "reaction_enthalpy_kj_per_mol": -15, "delta_g_kj_per_mol": 34}
{"reaction": "CN(C)C=CC=Cc1ccc(C(F)(F)F)cc1 + 1,3-butadiene (C=CC=C) → CN(C)C=CC1CC=CCC1c1ccc(C(F)(F)F)cc1", "type": "Diels-Alder reaction with 1,3-butadiene", "reaction_enthalpy_kj_per_mol": -133, "delta_g_kj_per_mol": -70}
{"reaction": "CN(C)C=CC=Cc1ccc(C(F)(F)F)cc1 + hydrogen ([H][H]) → CN(C)C=CCCc1ccc(C(F)(F)F)cc1", "type": "hydrogenation of the C=C bond", "reaction_enthalpy_kj_per_mol": -86, "delta_g_kj_per_mol": -48}
{"reaction": "N#Cc1cscc1S + chlorine (ClCl) → N#Cc1c(S)csc1Cl + hydrogen chloride (Cl)", "type": "chlorination of the aromatic ring", "reaction_enthalpy_kj_per_mol": -100, "delta_g_kj_per_mol": -98}
{"reaction": "N#Cc1cscc1S + chlorine (ClCl) → N#Cc1csc(Cl)c1S + hydrogen chloride (Cl)", "type": "chlorination of the aromatic ring", "reaction_enthalpy_kj_per_mol": -104, "delta_g_kj_per_mol": -100}
{"reaction": "N#Cc1cscc1S + nitric acid (O[N+](=O)[O-]) → N#Cc1csc([N+](=O)[O-])c1S + water (O)", "type": "nitration of the aromatic ring with nitric acid", "reaction_enthalpy_kj_per_mol": -105, "delta_g_kj_per_mol": -95}
{"reaction": "N#Cc1cscc1S + water (O) → NC(=O)c1cscc1S", "type": "addition of water to the C≡N bond", "reaction_enthalpy_kj_per_mol": -79, "delta_g_kj_per_mol": -28}
{"reaction": "N#Cc1cscc1S + nitric acid (O[N+](=O)[O-]) → N#Cc1c(S)csc1[N+](=O)[O-] + water (O)", "type": "nitration of the aromatic ring with nitric acid", "reaction_enthalpy_kj_per_mol": -87, "delta_g_kj_per_mol": -80}
{"reaction": "N#Cc1cscc1S + methane (C) → hydrogen cyanide (C#N) + Cc1cscc1S", "type": "exchange of groups with methane", "reaction_enthalpy_kj_per_mol": 33, "delta_g_kj_per_mol": 32}
{"reaction": "CSc1cccnc1C#N + water (O) → CSc1cccnc1C(N)=O", "type": "addition of water to the C≡N bond", "reaction_enthalpy_kj_per_mol": -84, "delta_g_kj_per_mol": -34}
{"reaction": "CSc1cccnc1C#N + hydrogen peroxide (OO) → CS(=O)c1cccnc1C#N + water (O)", "type": "oxidation of the sulfur atom with hydrogen peroxide", "reaction_enthalpy_kj_per_mol": -211, "delta_g_kj_per_mol": -203}
{"reaction": "CSc1cccnc1C#N + methane (C) → hydrogen cyanide (C#N) + CSc1cccnc1C", "type": "exchange of groups with methane", "reaction_enthalpy_kj_per_mol": 19, "delta_g_kj_per_mol": 16}
{"reaction": "CSc1cccnc1C#N + nitric acid (O[N+](=O)[O-]) → CSc1ccc([N+](=O)[O-])nc1C#N + water (O)", "type": "nitration of the aromatic ring with nitric acid", "reaction_enthalpy_kj_per_mol": -109, "delta_g_kj_per_mol": -103}
{"reaction": "CSc1cccnc1C#N + chlorine (ClCl) → CSc1ccc(Cl)nc1C#N + hydrogen chloride (Cl)", "type": "chlorination of the aromatic ring", "reaction_enthalpy_kj_per_mol": -123, "delta_g_kj_per_mol": -121}
{"reaction": "CSc1cccnc1C#N + chlorine (ClCl) → N#Cc1ncccc1SCCl + hydrogen chloride (Cl)", "type": "chlorination of a saturated carbon", "reaction_enthalpy_kj_per_mol": -112, "delta_g_kj_per_mol": -108}
{"reaction": "CSc1cccnc1C#N + chlorine (ClCl) → CSc1cc(Cl)cnc1C#N + hydrogen chloride (Cl)", "type": "chlorination of the aromatic ring", "reaction_enthalpy_kj_per_mol": -116, "delta_g_kj_per_mol": -114}
{"reaction": "CSc1cccnc1C#N + nitric acid (O[N+](=O)[O-]) → CSc1c([N+](=O)[O-])ccnc1C#N + water (O)", "type": "nitration of the aromatic ring with nitric acid", "reaction_enthalpy_kj_per_mol": -91, "delta_g_kj_per_mol": -85}